**Bonds broken and formed (calculated, gas phase, 298.15 K, bond dissociation enthalpies in kJ/mol, ±2 kJ/mol)**

C=CC1CCN(OC)CC1 + Cl -> C=CC1CCN(OC)CC1Cl + [H][H]; broken C-H in C=CC1CCN(OC)CC1 418.5, Cl-H in Cl 431.1; formed C-Cl in C=CC1CCN(OC)CC1Cl 362.4, H-H in [H][H] 435.4; ΔH 849.6 - 797.8 = 51.8 kJ/mol

CC(N)(O)C1CCC1 + CCl -> CC(C)(N)O + ClC1CCC1; broken C-C in CC(N)(O)C1CCC1 363.6, C-Cl in CCl 349.7; formed C-C in CC(C)(N)O 361.2, C-Cl in ClC1CCC1 365.0; ΔH 713.3 - 726.2 = -12.9 kJ/mol

COC(C)CC(C)=O + OO -> CC(=O)O + COC(C)CO; broken C-C in COC(C)CC(C)=O 354.3, O-O in OO 209.5; formed C-O in CC(=O)O 457.5, C-O in COC(C)CO 406.1; ΔH 563.8 - 863.6 = -299.8 kJ/mol